## Enthalpies of homolysis, computed (gas phase, 298.15 K, machine-learned potential, ±0.6 kcal/mol)

### CC(=O)c1ccc2ccc(O)cc2n1

bond  radicals formed                    enthalpy of homolysis (kcal/mol)
O-H   CC(=O)c1ccc2ccc([O])cc2n1 + [H]    88.2
C-C   [CH3] + O=[C]c1ccc2ccc(O)cc2n1     88.5
C-C   C[C]=O + Oc1ccc2cc[c]nc2c1         93.0
C-H   [CH2]C(=O)c1ccc2ccc(O)cc2n1 + [H]  95.6
C-H   CC(=O)c1c[c]c2ccc(O)cc2n1 + [H]    112.4
C-O   CC(=O)c1ccc2cc[c]cc2n1 + [OH]      112.4
C-H   CC(=O)c1ccc2[c]cc(O)cc2n1 + [H]    113.3
C-H   CC(=O)c1ccc2c[c]c(O)cc2n1 + [H]    114.3
C-H   CC(=O)c1[c]cc2ccc(O)cc2n1 + [H]    115.4
C-H   CC(=O)c1ccc2ccc(O)[c]c2n1 + [H]    115.9

### CC(=O)c1ccc2ccc(S(C)(=O)=O)cc2n1

bond  radicals formed                             enthalpy of homolysis (kcal/mol)
C-S   CC(=O)c1ccc2ccc([S](=O)=O)cc2n1 + [CH3]     72.0
C-S   CC(=O)c1ccc2cc[c]cc2n1 + C[S](=O)=O         82.1
C-C   [CH3] + CS(=O)(=O)c1ccc2ccc([C]=O)nc2c1     89.3
C-C   C[C]=O + CS(=O)(=O)c1ccc2cc[c]nc2c1         93.2
C-H   [CH2]C(=O)c1ccc2ccc(S(C)(=O)=O)cc2n1 + [H]  95.5
C-H   [CH2]S(=O)(=O)c1ccc2ccc(C(C)=O)nc2c1 + [H]  104.3
C-H   CC(=O)c1c[c]c2ccc(S(C)(=O)=O)cc2n1 + [H]    112.7
C-H   CC(=O)c1ccc2[c]cc(S(C)(=O)=O)cc2n1 + [H]    113.4
C-H   CC(=O)c1ccc2c[c]c(S(C)(=O)=O)cc2n1 + [H]    114.7
C-H   CC(=O)c1[c]cc2ccc(S(C)(=O)=O)cc2n1 + [H]    115.4
C-H   CC(=O)c1ccc2ccc(S(C)(=O)=O)[c]c2n1 + [H]    116.6

### CC(=O)c1ccc2ccc(S)cc2n1

bond  radicals formed                    enthalpy of homolysis (kcal/mol)
S-H   CC(=O)c1ccc2ccc([S])cc2n1 + [H]    81.2
C-S   CC(=O)c1ccc2cc[c]cc2n1 + [SH]      88.1
C-C   [CH3] + O=[C]c1ccc2ccc(S)cc2n1     88.7
C-C   C[C]=O + Sc1ccc2cc[c]nc2c1         93.1
C-H   [CH2]C(=O)c1ccc2ccc(S)cc2n1 + [H]  95.6
C-H   CC(=O)c1c[c]c2ccc(S)cc2n1 + [H]    112.5
C-H   CC(=O)c1ccc2[c]cc(S)cc2n1 + [H]    113.2
C-H   CC(=O)c1ccc2c[c]c(S)cc2n1 + [H]    113.4
C-H   CC(=O)c1ccc2ccc(S)[c]c2n1 + [H]    115.1
C-H   CC(=O)c1[c]cc2ccc(S)cc2n1 + [H]    115.4

### CC(=O)c1ccc2ccc(S)nc2c1

bond  radicals formed                    enthalpy of homolysis (kcal/mol)
C-S   CC(=O)c1ccc2cc[c]nc2c1 + [SH]      84.8
C-C   [CH3] + O=[C]c1ccc2ccc(S)nc2c1     85.5
S-H   CC(=O)c1ccc2ccc([S])nc2c1 + [H]    87.0
C-H   [CH2]C(=O)c1ccc2ccc(S)nc2c1 + [H]  96.6
C-C   C[C]=O + Sc1ccc2cc[c]cc2n1         98.1
C-H   CC(=O)c1ccc2[c]cc(S)nc2c1 + [H]    112.8
C-H   CC(=O)c1c[c]c2ccc(S)nc2c1 + [H]    112.9
C-H   CC(=O)c1[c]cc2ccc(S)nc2c1 + [H]    113.5
C-H   CC(=O)c1ccc2c[c]c(S)nc2c1 + [H]    113.7
C-H   CC(=O)c1[c]c2nc(S)ccc2cc1 + [H]    114.1

### CC(=O)c1ccc2ccccc2n1

bond  radicals formed                 enthalpy of homolysis (kcal/mol)
C-C   [CH3] + O=[C]c1ccc2ccccc2n1     88.7
C-C   C[C]=O + [c]1ccc2ccccc2n1       93.1
C-H   [CH2]C(=O)c1ccc2ccccc2n1 + [H]  95.6
C-H   CC(=O)c1c[c]c2ccccc2n1 + [H]    112.4
C-H   CC(=O)c1ccc2cc[c]cc2n1 + [H]    112.9
C-H   CC(=O)c1ccc2c[c]ccc2n1 + [H]    113.1
C-H   CC(=O)c1ccc2[c]cccc2n1 + [H]    113.1
C-H   CC(=O)c1ccc2ccc[c]c2n1 + [H]    114.9
C-H   CC(=O)c1[c]cc2ccccc2n1 + [H]    115.1

### CC(=O)c1ccc2cccnc2c1

bond  radicals formed                 enthalpy of homolysis (kcal/mol)
C-C   [CH3] + O=[C]c1ccc2cccnc2c1     85.6
C-H   [CH2]C(=O)c1ccc2cccnc2c1 + [H]  96.7
C-C   C[C]=O + [c]1ccc2cccnc2c1       98.3
C-H   CC(=O)c1ccc2cc[c]nc2c1 + [H]    106.5
C-H   CC(=O)c1ccc2[c]ccnc2c1 + [H]    112.6
C-H   CC(=O)c1c[c]c2cccnc2c1 + [H]    112.8
C-H   CC(=O)c1ccc2c[c]cnc2c1 + [H]    113.4
C-H   CC(=O)c1[c]cc2cccnc2c1 + [H]    113.6
C-H   CC(=O)c1[c]c2ncccc2cc1 + [H]    114.1

### CC(C)(C)c1ccc2ccc(Br)cc2n1

bond  radicals formed                       enthalpy of homolysis (kcal/mol)
C-C   [CH3] + C[C](C)c1ccc2ccc(Br)cc2n1     75.1
C-Br  CC(C)(C)c1ccc2cc[c]cc2n1 + [Br]       82.0
C-C   C[C](C)C + Brc1ccc2cc[c]nc2c1         95.2
C-H   [CH2]C(C)(C)c1ccc2ccc(Br)cc2n1 + [H]  101.9
C-H   CC(C)(C)c1[c]cc2ccc(Br)cc2n1 + [H]    111.8
C-H   CC(C)(C)c1c[c]c2ccc(Br)cc2n1 + [H]    112.2
C-H   CC(C)(C)c1ccc2[c]cc(Br)cc2n1 + [H]    112.8
C-H   CC(C)(C)c1ccc2c[c]c(Br)cc2n1 + [H]    114.4
C-H   CC(C)(C)c1ccc2ccc(Br)[c]c2n1 + [H]    116.0

### CC(C)(C)c1ccc2ccc(Br)nc2c1

bond  radicals formed                       enthalpy of homolysis (kcal/mol)
C-C   [CH3] + C[C](C)c1ccc2ccc(Br)nc2c1     75.4
C-Br  CC(C)(C)c1ccc2cc[c]nc2c1 + [Br]       77.2
C-C   C[C](C)C + Brc1ccc2cc[c]cc2n1         99.5
C-H   [CH2]C(C)(C)c1ccc2ccc(Br)nc2c1 + [H]  102.0
C-H   CC(C)(C)c1[c]cc2ccc(Br)nc2c1 + [H]    111.7
C-H   CC(C)(C)c1ccc2[c]cc(Br)nc2c1 + [H]    112.7
C-H   CC(C)(C)c1c[c]c2ccc(Br)nc2c1 + [H]    112.8
C-H   CC(C)(C)c1[c]c2nc(Br)ccc2cc1 + [H]    113.9
C-H   CC(C)(C)c1ccc2c[c]c(Br)nc2c1 + [H]    114.5